**Acidities of C#Cc1ccc2cccc(Cl)c2c1, computed (gas phase, 298.15 K, ±2 kJ/mol)**

| ion formed | atom | deprotonation enthalpy (kJ/mol) |
| --- | --- | --- |
| [C-]#Cc1ccc2cccc(Cl)c2c1 | C | 1533 |